**Tautomers (computed, gas phase, 298.15 K, machine-learned potential, ±0.02 eV)**

| tautomer A | tautomer B | ΔH (A to B) (eV) | ΔG (A to B) (eV) | B at equilibrium (%) |
| --- | --- | --- | --- | --- |
| O=Cc1cc2cccc(Br)c2[nH]1 | OC=C1C=c2cccc(Br)c2=N1 | 1.078 | 1.086 | <1 |
| O=Cc1cc2cccc(Br)c2[nH]1 | O=CC1C=c2cccc(Br)c2=N1 | 1.602 | 1.576 | <1 |
| O=Cc1cc2cccc(C(=O)O)c2[nH]1 | O=CC1C=c2cccc(C(=O)O)c2=N1 | 1.615 | 1.596 | <1 |
| O=Cc1cc2cccc(C(=O)O)c2[nH]1 | O=C(O)c1cccc2c1=NC(=CO)C=2 | 1.297 | 1.297 | <1 |
| O=Cc1cc2cccc(C(=O)O)c2[nH]1 | O=CC1=CC2=CC=CC(C(=O)O)C2=N1 | 1.855 | 1.836 | <1 |
| O=Cc1cc2cccc(C=O)c2[nH]1 | O=CC1=CC2=CC=CC(C=O)C2=N1 | 1.973 | 1.919 | <1 |
| O=Cc1cc2cccc(C=O)c2[nH]1 | O=CC1=Cc2cccc(=CO)c2=N1 | 1.029 | 1.041 | <1 |
| O=Cc1cc2cccc(C=O)c2[nH]1 | O=Cc1cccc2c1=NC(C=O)C=2 | 1.736 | 1.688 | <1 |
| O=Cc1cc2cccc(C=O)c2[nH]1 | O=Cc1cccc2c1=NC(=CO)C=2 | 1.214 | 1.201 | <1 |
| O=Cc1cc2cccc(CO)c2[nH]1 | OC=C1C=c2cccc(CO)c2=N1 | 1.019 | 1.033 | <1 |
| O=Cc1cc2cccc(CO)c2[nH]1 | O=CC1C=c2cccc(CO)c2=N1 | 1.480 | 1.462 | <1 |